# Enthalpies of isomers of C9H12N2S, computed (gas phase, 298.15 K, from a machine-learned potential, ±0.2 kcal/mol)

| isomer | ΔH relative to the lowest isomer listed (kcal/mol) |
| --- | --- |
| C/N=C(\Cc1ccncc1)SC | 0.0 |
| C/N=C(/Cc1ccncc1)SC | 0.1 |